# Bonds broken and formed (calculated, gas phase, 298.15 K, bond dissociation enthalpies in kJ/mol, machine-learned potential, ±2 kJ/mol)

CC(C)(C)C1CCC1 + F -> FC1CCC1 + CC(C)C: ΔH 42 kJ/mol
  broken: C-C in CC(C)(C)C1CCC1 365, F-H in F 570
  formed: C-F in FC1CCC1 488, C-H in CC(C)C 405